Computed enthalpies of homolysis (isolated molecules, 298.15 K, some bonds left out, ±0.5 kcal/mol):

CNC1(C(=O)c2ccsn2)CNCNC1

bond: radicals formed; enthalpy of homolysis (kcal/mol)
C-H: CNC1(C(=O)c2[c]csn2)CNCNC1 + [H]; 118.0
C-H: CNC1(C(=O)c2c[c]sn2)CNCNC1 + [H]; 117.6
N-H: C[N]C1(C(=O)c2ccsn2)CNCNC1 + [H]; 96.9
C-H: CNC1(C(=O)c2ccsn2)CN[CH]NC1 + [H]; 96.6
N-H: CNC1(C(=O)c2ccsn2)C[N]CNC1 + [H]; 96.4
C-C: CNC1([C]=O)CNCNC1 + [c]1ccsn1; 95.3
C-H: [CH2]NC1(C(=O)c2ccsn2)CNCNC1 + [H]; 92.3
C-C: CN[C]1CNCNC1 + O=[C]c1ccsn1; 81.2
C-N: [CH3] + [NH]C1(C(=O)c2ccsn2)CNCNC1; 80.9
C-N: C[NH] + O=C([C]1CNCNC1)c1ccsn1; 76.4

NC(=O)Cc1ccco1

C-H: NC(=O)Cc1[c]cco1 + [H]; 120.3
C-H: NC(=O)Cc1cc[c]o1 + [H]; 120.1
C-H: NC(=O)Cc1c[c]co1 + [H]; 120.1
N-H: [NH]C(=O)Cc1ccco1 + [H]; 113.9
C-C: [CH2]C(N)=O + [c]1ccco1; 109.0
C-N: [NH2] + O=[C]Cc1ccco1; 100.7
C-H: NC(=O)[CH]c1ccco1 + [H]; 81.4
C-C: N[C]=O + [CH2]c1ccco1; 72.3